Conformers (calculated, gas phase, atoms numbered as in the SMILES, hydrogens last, machine-learned potential, ±0.1 kcal/mol)

CC(=O)c1ccc(C)cc1/N=C\c1ccccc1:

| conformer | shape | relative energy (kcal/mol) |
| --- | --- | --- |
| 1 | C1-C2-C4-C5 -174°; C9-C10-N11-C12 70°; N11-C12-C13-C14 20° | 0.00 |
| 2 | C1-C2-C4-C5 -169°; C9-C10-N11-C12 -70°; N11-C12-C13-C14 -23° | 0.02 |
| 3 | C1-C2-C4-C5 159°; C9-C10-N11-C12 92°; N11-C12-C13-C14 175° | 0.39 |

CCCC(=O)O[C@@H](C)CCC:

| conformer | shape | relative energy (kcal/mol) |
| --- | --- | --- |
| 1 | C1-C2-C3-C4 -59°; C2-C3-C4-O5 124°; C3-C4-O6-C7 179°; C4-O6-C7-C8 86°; O6-C7-C9-C10 60° | 0.00 |
| 2 | C1-C2-C3-C4 -69°; C2-C3-C4-O5 -20°; C3-C4-O6-C7 178°; C4-O6-C7-C8 85°; O6-C7-C9-C10 59° | 0.06 |
| 3 | C1-C2-C3-C4 179°; C2-C3-C4-O5 -98°; C3-C4-O6-C7 -177°; C4-O6-C7-C8 82°; O6-C7-C9-C10 63° | 0.41 |
| 4 | C1-C2-C3-C4 179°; C2-C3-C4-O5 -96°; C3-C4-O6-C7 -176°; C4-O6-C7-C8 83°; O6-C7-C9-C10 57° | 0.68 |
| 5 | C1-C2-C3-C4 -68°; C2-C3-C4-O5 -18°; C3-C4-O6-C7 178°; C4-O6-C7-C8 81°; O6-C7-C9-C10 -62° | 0.69 |

COC(=O)[C@]12CCC[C@]1(OC(F)(F)F)CCC2:

| conformer | shape | relative energy (kcal/mol) |
| --- | --- | --- |
| 1 | C1-O2-C3-O4 0°; O2-C3-C5-C6 -68°; C8-C9-O10-C11 -51°; C9-O10-C11-F12 -158° | 0.00 |
| 2 | C1-O2-C3-O4 1°; O2-C3-C5-C6 -156°; C8-C9-O10-C11 -55°; C9-O10-C11-F12 -156° | 0.03 |
| 3 | C1-O2-C3-O4 -1°; O2-C3-C5-C6 14°; C8-C9-O10-C11 -55°; C9-O10-C11-F12 -36° | 0.07 |